Relaxed molecules: calculated positions (Å); atoms in no particular order

atom x y z
O1 0.799 1.275 0.086
C2 -1.763 -1.265 -1.089
C3 -0.537 0.222 -2.616
H4 2.806 -0.283 0.345
H5 0.384 1.154 2.483
H6 0.869 2.570 -1.539
C7 -0.238 -0.483 1.226
H8 1.613 -0.068 2.305
H9 -0.073 1.186 -2.806
O10 1.142 -0.865 -0.760
H11 -2.550 -1.258 -1.843
H12 -2.237 -1.421 -0.121
H13 2.040 -1.802 0.868
C14 0.541 0.079 2.420
H15 -2.763 1.223 -1.493
H16 -1.416 0.154 -3.258
H17 1.983 1.186 -1.622
C18 1.515 1.911 -0.957
C19 -0.285 -1.098 4.667
C20 0.211 0.011 -0.164
H21 -1.105 -2.109 -1.293
H22 2.945 -1.745 -0.652
H23 -0.619 -1.566 5.559
C24 -0.989 0.056 -1.160
H25 -2.316 1.131 0.207
H26 -1.284 -0.225 1.379
C27 -1.918 1.215 -0.803
H28 -0.187 -1.571 1.228
H29 2.285 2.511 -0.478
H30 0.159 -0.561 -2.906
C31 0.100 -0.554 3.662
H32 -1.405 2.173 -0.881
C33 2.289 -1.182 0.006

Bonds of each atom but hydrogen, with their lengths:
O1: C18 1.416, C20 1.416
C2: H11 1.090, H12 1.089, H21 1.089, C24 1.533
C3: H9 1.087, H16 1.091, C24 1.534, H30 1.087
C7: C14 1.532, C20 1.542, H26 1.088, H28 1.089
O10: C20 1.410, C33 1.415
C14: H5 1.088, C7 1.532, H8 1.088, C31 1.462
C18: O1 1.416, H6 1.091, H17 1.089, H29 1.087
C19: H23 1.061, C31 1.206
C20: O1 1.416, C7 1.542, O10 1.410, C24 1.560
C24: C2 1.533, C3 1.534, C20 1.560, C27 1.528
C27: H15 1.091, C24 1.528, H25 1.089, H32 1.090
C31: C14 1.462, C19 1.206
C33: H4 1.091, O10 1.415, H13 1.091, H22 1.086

Triple bond: C19#C31

SMILES: C#CCCC(OC)(OC)C(C)(C)C

Atoms in the order of the SMILES: C19, C31, C14, C7, C20, O1, C18, O10, C33, C24, C27, C2, C3


atom x y z
C1 2.182 0.140 -0.620
H2 1.434 2.194 -2.230
C3 4.116 1.581 -0.112
H4 -3.761 -2.721 1.640
C5 -0.854 -1.412 0.452
H6 -0.695 0.486 -0.519
C7 -3.092 -2.013 1.167
H8 0.708 -2.669 -0.293
H9 1.685 2.825 -0.600
C10 -1.740 -2.301 1.061
H11 -3.096 1.012 -0.344
C12 -3.600 -0.813 0.664
H13 2.825 3.234 -1.889
C14 3.033 1.220 -1.128
N15 -4.972 -0.544 0.715
C16 2.190 2.443 -1.488
C17 1.475 -0.733 -0.176
H18 -5.449 -1.002 1.475
H19 0.974 -2.086 1.332
H20 -5.197 0.437 0.690
H21 4.726 0.713 0.134
C22 -1.364 -0.219 -0.047
H23 -1.368 -3.236 1.460
C24 0.611 -1.788 0.346
H25 3.662 1.949 0.807
C26 -2.719 0.079 0.055
H27 3.521 0.860 -2.037
H28 4.764 2.360 -0.512

Bonds of each atom but hydrogen, with their lengths:
C1: C14 1.466, C17 1.208
C3: C14 1.528, H21 1.089, H25 1.089, H28 1.089
C5: C10 1.395, C22 1.390, C24 1.516
C7: H4 1.083, C10 1.386, C12 1.397
C10: C5 1.395, C7 1.386, H23 1.083
C12: C7 1.397, N15 1.399, C26 1.394
C14: C1 1.466, C3 1.528, C16 1.528, H27 1.093
N15: C12 1.399, H18 1.007, H20 1.007
C16: H2 1.088, H9 1.091, H13 1.091, C14 1.528
C17: C1 1.208, C24 1.460
C22: C5 1.390, H6 1.080, C26 1.391
C24: C5 1.516, H8 1.093, C17 1.460, H19 1.092
C26: H11 1.083, C12 1.394, C22 1.391

Triple bond: C1#C17
Aromatic bonds: C5:C10, C5:C22, C7:C10, C7:C12, C12:C26, C22:C26

SMILES: CC(C)C#CCc1ccc(N)cc1

Atoms in the order of the SMILES: C3, C14, C16, C1, C17, C24, C5, C10, C7, C12, N15, C26, C22


atom x y z
H1 -4.004 0.315 -2.322
H2 -5.394 -0.579 -0.478
H3 2.246 1.735 1.949
C4 2.835 1.442 1.081
C5 3.996 0.506 1.480
H6 3.052 2.317 0.473
C7 -2.119 -0.320 -1.606
C8 2.162 0.238 0.389
C9 -4.321 -0.459 -0.339
H10 -1.593 -0.324 -2.557
H11 4.432 0.633 2.467
H12 2.475 0.174 -0.662
C13 3.032 -0.683 1.270
C14 -3.606 -0.477 -1.680
H15 -3.827 -1.411 -2.204
H16 4.792 0.512 0.738
H17 0.525 -0.061 -1.514
H18 3.416 -1.596 0.822
H19 -3.973 -1.266 0.304
C20 0.050 -0.033 -0.525
N21 0.737 0.114 0.540
C22 -1.397 -0.176 -0.489
H23 -1.853 -0.161 0.492
H24 2.492 -0.921 2.185
H25 -4.154 0.482 0.184

Bonds of each atom but hydrogen, with their lengths:
C4: H3 1.089, C5 1.544, H6 1.087, C8 1.543
C5: C4 1.544, H11 1.086, C13 1.545, H16 1.088
C7: H10 1.087, C14 1.497, C22 1.338
C8: C4 1.543, H12 1.098, C13 1.543, N21 1.438
C9: H2 1.089, C14 1.520, H19 1.089, H25 1.089
C13: C5 1.545, C8 1.543, H18 1.087, H24 1.089
C14: H1 1.094, C7 1.497, C9 1.520, H15 1.094
C20: H17 1.098, N21 1.276, C22 1.454
N21: C8 1.438, C20 1.276
C22: C7 1.338, C20 1.454, H23 1.082

Double bonds: C7=C22, C20=N21

C7=C22 E: C14 and C20 on opposite sides
C20=N21 E: C22 and C8 on opposite sides

SMILES: CC/C=C/C=N/C1CCC1

Atoms in the order of the SMILES: C9, C14, C7, C22, C20, N21, C8, C4, C5, C13


atom x y z
S1 -3.062 2.604 0.058
H2 -1.771 1.008 -1.154
H3 -0.411 -2.283 2.353
H4 -0.732 -2.012 0.615
H5 2.052 -1.536 -3.448
C6 -0.591 -1.537 1.581
C7 1.191 -1.176 -2.910
H8 -1.432 -0.903 1.845
O9 0.280 -0.124 -1.023
H10 -2.613 3.156 1.191
S11 0.877 -0.563 1.520
H12 2.325 -0.455 -1.261
C13 -0.570 1.503 0.494
H14 1.506 1.138 0.076
O15 0.977 0.227 2.713
H16 -0.442 2.074 1.404
C17 -1.673 1.594 -0.250
H18 0.208 -1.310 -3.335
C19 1.362 -0.587 -1.734
C20 0.559 0.590 0.145
O21 1.965 -1.410 1.122

Bonds of each atom but hydrogen, with their lengths:
S1: H10 1.338, C17 1.745
C6: H3 1.089, H4 1.086, H8 1.086, S11 1.763
C7: H5 1.077, H18 1.079, C19 1.326
O9: C19 1.375, C20 1.397
S11: C6 1.763, O15 1.434, C20 1.822, O21 1.435
C13: H16 1.082, C17 1.334, C20 1.493
O15: S11 1.434
C17: S1 1.745, H2 1.082, C13 1.334
C19: C7 1.326, O9 1.375, H12 1.081
C20: O9 1.397, S11 1.822, C13 1.493, H14 1.096
O21: S11 1.435

Double bonds: C7=C19, S11=O15, S11=O21, C13=C17

C20 [C@@H]: H14, C13, S11 clockwise seen from O9
C13=C17 E: C20 and S1 on opposite sides

SMILES: C=CO[C@@H](/C=C/S)S(C)(=O)=O

Atoms in the order of the SMILES: C7, C19, O9, C20, C13, C17, S1, S11, C6, O15, O21


atom x y z
H1 -1.395 0.987 1.176
C2 -1.039 -0.424 -0.372
O3 -2.042 -0.919 -0.863
N4 1.261 1.221 1.010
H5 2.145 1.703 0.914
H6 0.073 2.828 0.242
N7 0.122 -1.100 -0.243
H8 0.693 1.678 -0.935
H9 -0.235 -2.608 -1.632
H10 1.261 -2.771 -0.691
C11 0.276 1.768 0.068
H12 -1.801 1.529 -0.436
C13 -1.040 1.008 0.142
C14 0.213 -2.484 -0.650
H15 0.949 1.374 1.961
H16 0.870 -0.647 0.263
H17 -0.311 -3.143 0.043

Bonds of each atom but hydrogen, with their lengths:
C2: O3 1.222, N7 1.350, C13 1.521
O3: C2 1.222
N4: H5 1.011, C11 1.469, H15 1.012
N7: C2 1.350, C14 1.445, H16 1.010
C11: N4 1.469, H6 1.093, H8 1.090, C13 1.521
C13: H1 1.093, C2 1.521, C11 1.521, H12 1.088
C14: N7 1.445, H9 1.086, H10 1.087, H17 1.090

Double bond: C2=O3

SMILES: CNC(=O)CCN

Atoms in the order of the SMILES: C14, N7, C2, O3, C13, C11, N4


atom x y z
N1 -3.143 0.661 1.817
C2 2.321 0.231 -2.454
H3 -3.074 1.158 2.690
Si4 2.147 -0.705 -0.849
C5 0.433 0.742 0.911
H6 2.203 -2.159 -1.121
H7 -0.825 1.886 2.220
H8 -2.712 -1.339 0.129
H9 3.261 -0.008 -2.952
C10 0.544 -0.321 0.006
C11 -1.919 0.313 1.249
C12 -0.619 -1.057 -0.253
H13 -3.808 -0.092 1.872
H14 -0.581 -1.897 -0.937
H15 3.264 -0.344 0.052
C16 -1.830 -0.751 0.350
C17 -0.771 1.059 1.523
H18 1.307 1.334 1.154
H19 2.294 1.306 -2.275
H20 1.504 -0.016 -3.132

Bonds of each atom but hydrogen, with their lengths:
N1: H3 1.007, C11 1.394, H13 1.006
C2: Si4 1.866, H9 1.090, H19 1.090, H20 1.090
Si4: C2 1.866, H6 1.480, C10 1.857, H15 1.480
C5: C10 1.400, C17 1.387, H18 1.083
C10: Si4 1.857, C5 1.400, C12 1.400
C11: N1 1.394, C16 1.396, C17 1.396
C12: C10 1.400, H14 1.084, C16 1.387
C16: H8 1.083, C11 1.396, C12 1.387
C17: C5 1.387, H7 1.083, C11 1.396

Aromatic bonds: C5:C10, C5:C17, C10:C12, C11:C16, C11:C17, C12:C16

SMILES: C[SiH2]c1ccc(N)cc1

Atoms in the order of the SMILES: C2, Si4, C10, C12, C16, C11, N1, C17, C5


atom x y z
H1 -0.824 -0.910 -2.538
C2 -0.718 -0.357 -1.600
O3 0.024 0.375 2.539
H4 0.479 2.380 -2.922
H5 -1.912 -0.350 2.650
H6 1.057 -1.685 -1.254
C7 0.473 1.308 -2.751
H8 0.342 0.791 -3.708
O9 -0.601 1.032 -1.880
C10 0.428 -0.924 -0.811
H11 -1.000 0.744 0.766
C12 0.733 -0.486 0.413
C13 0.016 0.619 1.142
H14 -0.661 -1.585 2.381
H15 -0.804 -0.794 3.967
H16 0.549 1.559 0.998
H17 1.429 1.004 -2.316
H18 1.742 -0.634 1.989
O19 1.797 -0.990 1.093
H20 -1.658 -0.451 -1.056
C21 -0.890 -0.648 2.895

Bonds of each atom but hydrogen, with their lengths:
C2: H1 1.094, O9 1.422, C10 1.502, H20 1.090
O3: C13 1.418, C21 1.417
C7: H4 1.086, H8 1.096, O9 1.410, H17 1.093
O9: C2 1.422, C7 1.410
C10: C2 1.502, H6 1.082, C12 1.335
C12: C10 1.335, C13 1.506, O19 1.360
C13: O3 1.418, H11 1.091, C12 1.506, H16 1.090
O19: C12 1.360, H18 0.966
C21: O3 1.417, H5 1.092, H14 1.093, H15 1.085

Double bond: C10=C12

C10=C12 E: C2 and O19 on opposite sides

SMILES: COC/C=C(/O)COC

Atoms in the order of the SMILES: C7, O9, C2, C10, C12, O19, C13, O3, C21


atom x y z
H1 -0.300 2.901 -0.862
C2 0.358 0.428 -0.739
H3 -1.693 1.984 -0.237
C4 0.532 -1.579 0.876
O5 -0.666 -0.516 -1.018
C6 -0.691 2.347 -0.006
O7 0.168 1.264 0.326
H8 1.538 -1.738 1.262
O9 -0.085 -2.855 0.831
H10 1.185 -1.545 -1.221
H11 0.750 0.919 -1.627
H12 -0.978 -2.725 0.505
C13 0.605 -0.984 -0.496
H14 -0.726 2.998 0.861
H15 0.002 -0.900 1.544

Bonds of each atom but hydrogen, with their lengths:
C2: O5 1.420, O7 1.367, H11 1.088, C13 1.454
C4: H8 1.089, O9 1.418, C13 1.497, H15 1.090
O5: C2 1.420, C13 1.452
C6: H1 1.092, H3 1.090, O7 1.422, H14 1.085
O7: C2 1.367, C6 1.422
O9: C4 1.418, H12 0.959
C13: C2 1.454, C4 1.497, O5 1.452, H10 1.085

SMILES: CO[C@@H]1O[C@@H]1CO

Atoms in the order of the SMILES: C6, O7, C2, O5, C13, C4, O9